**Calculated acidities (gas phase, 298.15 K, ±1.9 kJ/mol)**

CC#CCS(N)(=O)=O:

ion formed	atom	deprotonation enthalpy (kJ/mol)
CC#CCS([NH-])(=O)=O	N	1435.2
CC#C[CH-]S(N)(=O)=O	C	1485.1

CC(=O)CS(N)(=O)=O:

ion formed	atom	deprotonation enthalpy (kJ/mol)
CC(=O)[CH-]S(N)(=O)=O	C	1409.3
CC(=O)CS([NH-])(=O)=O	N	1415.9
[CH2-]C(=O)CS(N)(=O)=O	C	1438.9

CCCS(N)(=O)=O:

ion formed	atom	deprotonation enthalpy (kJ/mol)
CCCS([NH-])(=O)=O	N	1448.8
CC[CH-]S(N)(=O)=O	C	1549.1

CCS(N)(=O)=O:

ion formed	atom	deprotonation enthalpy (kJ/mol)
CCS([NH-])(=O)=O	N	1450.0
C[CH-]S(N)(=O)=O	C	1556.1

CN(C)CS(N)(=O)=O:

ion formed	atom	deprotonation enthalpy (kJ/mol)
CN(C)CS([NH-])(=O)=O	N	1440.2
CN(C)[CH-]S(N)(=O)=O	C	1542.9

COCS(N)(=O)=O:

ion formed	atom	deprotonation enthalpy (kJ/mol)
COCS([NH-])(=O)=O	N	1437.1
CO[CH-]S(N)(=O)=O	C	1542.8

COc1ccc(CS(N)(=O)=O)cc1:

ion formed	atom	deprotonation enthalpy (kJ/mol)
COc1ccc(CS([NH-])(=O)=O)cc1	N	1437.2
COc1ccc([CH-]S(N)(=O)=O)cc1	C	1494.4

C[Si](C)(C)CS(N)(=O)=O:

ion formed	atom	deprotonation enthalpy (kJ/mol)
C[Si](C)(C)CS([NH-])(=O)=O	N	1442.6
C[Si](C)(C)[CH-]S(N)(=O)=O	C	1486.4